Distorted molecules, computed positions (Å) and forces (eV/Å, ±0.009). Atoms in the order of the SMILES, hydrogens last

## COCC/C=C/c1ccc(OC)cc1

Energy above the relaxed shape: 0.16 eV

{"atoms": ["C", "O", "C", "C", "C", "C", "C", "C", "C", "C", "O", "C", "C", "C", "H", "H", "H", "H", "H", "H", "H", "H", "H", "H", "H", "H", "H", "H", "H", "H"],
 "positions": [[4.66, -1.04, 2.34], [3.77, -0.03, 1.93], [2.74, 0.16, 2.88], [1.8, 1.23, 2.37], [1.13, 0.84, 1.09], [-0.19, 0.75, 0.94], [-0.92, 0.37, -0.28], [-0.28, -0.09, -1.44], [-1.0, -0.43, -2.56], [-2.4, -0.34, -2.57], [-3.01, -0.7, -3.72], [-4.42, -0.58, -3.76], [-3.05, 0.1, -1.42], [-2.31, 0.45, -0.3], [5.16, -0.77, 3.28], [4.15, -1.99, 2.48], [5.41, -1.14, 1.56], [3.17, 0.46, 3.84], [2.19, -0.78, 3.03], [2.39, 2.14, 2.22], [1.05, 1.44, 3.13], [1.79, 0.61, 0.26], [-0.82, 1.0, 1.79], [0.8, -0.18, -1.46], [-0.51, -0.79, -3.46], [-4.89, -1.21, -3.01], [-4.73, 0.46, -3.6], [-4.72, -0.9, -4.75], [-4.13, 0.18, -1.39], [-2.88, 0.82, 0.68]],
 "forces": [[0.03, 0.02, -0.02], [0.01, -0.02, 0.0], [-0.01, 0.0, 0.0], [0.0, 0.02, -0.01], [-0.01, -0.01, 0.01], [0.02, 0.0, 0.0], [-0.03, 0.05, 0.12], [-0.03, -0.01, 0.0], [0.02, 0.0, -0.02], [0.0, -0.02, -0.01], [0.0, 0.02, 0.03], [-0.01, -0.02, 0.0], [-0.09, 0.05, 0.09], [-1.2, 0.79, 2.06], [0.0, 0.0, 0.0], [-0.01, -0.01, -0.01], [-0.02, 0.0, 0.02], [0.0, 0.0, 0.0], [0.01, 0.01, 0.0], [-0.01, -0.01, 0.0], [0.0, 0.0, 0.0], [0.01, 0.0, -0.01], [-0.01, 0.0, -0.01], [-0.01, 0.01, 0.01], [0.0, 0.0, 0.0], [0.01, 0.0, -0.01], [0.0, 0.02, 0.01], [0.0, 0.0, 0.0], [0.01, 0.0, -0.02], [1.32, -0.87, -2.25]]}

Bond to hydrogen, length, relaxed length, force on H away from its neighbour:
C1–H15 1.10 1.10 0.00
C1–H16 1.09 1.09 0.01
C1–H17 1.09 1.09 -0.03
C3–H18 1.09 1.09 0.00
C3–H19 1.10 1.10 -0.01
C4–H20 1.09 1.09 -0.01
C4–H21 1.09 1.09 0.00
C5–H22 1.09 1.09 0.01
C6–H23 1.09 1.09 0.00
C8–H24 1.08 1.08 -0.01
C9–H25 1.09 1.09 0.00
C12–H26 1.09 1.09 -0.01
C12–H27 1.10 1.10 0.02
C12–H28 1.08 1.08 0.00
C13–H29 1.08 1.08 -0.01
C14–H30 1.19 1.09 -2.75

## C=C[C@@H](CCO)O/C=C\SC

Energy above the relaxed shape: 10.05 eV

{"atoms": ["C", "C", "C", "C", "C", "O", "O", "C", "C", "S", "C", "H", "H", "H", "H", "H", "H", "H", "H", "H", "H", "H", "H", "H", "H"],
 "positions": [[-3.31, -1.12, -1.09], [-1.99, -1.48, -0.52], [-1.49, -0.66, 0.32], [-0.77, -1.52, 1.52], [-0.04, -0.79, 2.44], [1.26, -0.7, 1.84], [-0.03, -0.28, -0.42], [-0.02, 0.57, -1.3], [1.09, 1.29, -1.68], [2.52, 0.72, -1.02], [3.36, 2.51, -0.92], [-3.62, -0.18, -0.69], [-3.89, -1.65, -1.75], [-1.58, -2.46, -1.11], [-1.86, 0.28, 0.52], [-1.84, -1.78, 2.04], [-0.69, -2.41, 1.37], [0.03, -1.05, 3.72], [-0.41, 0.22, 2.47], [1.49, -0.35, 1.13], [-0.71, 0.82, -1.75], [1.01, 1.95, -2.6], [3.38, 2.87, -1.94], [4.26, 2.54, -0.55], [2.88, 3.08, -0.38]],
 "forces": [[5.8, 0.28, 3.55], [-9.49, -6.49, -10.87], [10.23, 0.61, 5.36], [-10.46, 7.58, 1.14], [4.17, 2.86, 3.2], [-1.11, -5.98, 12.52], [-0.86, -4.63, 5.16], [12.03, 2.38, 1.74], [-2.35, -0.39, -1.13], [3.39, 2.26, 0.8], [-0.2, -6.57, -6.9], [-0.85, 0.5, -0.02], [-1.04, -1.35, -1.45], [-0.22, 2.47, 2.39], [-1.3, 1.79, 0.82], [1.46, 0.95, -0.29], [2.67, -9.58, -2.86], [0.07, 0.01, -4.15], [-0.55, 0.7, 0.31], [1.7, 5.37, -9.92], [-12.7, 3.71, -7.39], [0.24, -0.87, 1.26], [-0.02, -0.07, -0.15], [5.08, -0.83, 1.67], [-5.69, 5.3, 5.22]]}

Bond to hydrogen, length, relaxed length, force on H away from its neighbour:
C1–H12 1.07 1.08 0.68
C1–H13 1.03 1.08 2.22
C2–H14 1.22 1.08 -3.23
C3–H15 1.03 1.10 2.26
C4–H16 1.22 1.10 -1.61
C4–H17 0.91 1.09 10.12
C5–H18 1.31 1.09 -4.06
C5–H19 1.08 1.10 0.85
O6–H20 0.82 0.96 11.30
C8–H21 0.86 1.08 15.12
C9–H22 1.14 1.09 -1.54
C11–H23 1.08 1.09 0.12
C11–H24 0.97 1.09 5.31
C11–H25 0.92 1.08 9.31